## Bonds broken and formed (computed, isolated molecules, 298.15 K, bond dissociation enthalpies in kJ/mol, machine-learned potential, ±2 kJ/mol)

COC(N)C(=O)O + C → CC(N)C(=O)O + CO
Broken: C-O in COC(N)C(=O)O 285.6, C-H in C 438.0
Formed: C-C in CC(N)C(=O)O 295.3, O-H in CO 438.1
ΔH = 723.6 - 733.4 = -9.8 kJ/mol

COCNC(CC#N)C(=O)O + N → N#CCN + COCNCC(=O)O
Broken: C-C in COCNC(CC#N)C(=O)O 262.8, N-H in N 448.6
Formed: C-N in N#CCN 325.7, C-H in COCNCC(=O)O 335.4
ΔH = 711.4 - 661.1 = 50.3 kJ/mol